Calculated positions (Å), molecules relaxed and distorted. Atoms in the order of the SMILES, hydrogens last

Cc1ccc(CSC(=O)CC#N)cc1

448.1 kJ/mol higher:
Positions:
C1 3.634 0.350 1.754
C2 2.220 0.488 1.185
C3 2.025 1.564 0.366
C4 0.867 1.763 0.018
C5 -0.296 1.048 0.459
C6 -1.645 1.358 -0.158
S7 -2.159 0.719 -1.675
C8 -2.571 -0.866 -1.156
O9 -2.734 -1.306 -0.060
C10 -2.830 -1.866 -2.469
C11 -1.545 -2.655 -2.674
N12 -0.525 -3.336 -2.899
C13 -0.145 -0.012 1.487
C14 1.286 -0.169 1.828
H15 4.412 0.295 0.838
H16 3.955 0.991 2.386
H17 3.627 -0.734 2.311
H18 2.849 2.148 0.045
H19 0.734 2.642 -0.650
H20 -1.963 2.490 -0.195
H21 -2.477 0.932 0.580
H22 -2.988 -1.273 -3.218
H23 -3.539 -2.487 -2.220
H24 -0.944 -0.617 1.594
H25 1.404 -0.991 2.530

Relaxed:
Positions:
C1 3.657 0.214 1.750
C2 2.256 0.508 1.291
C3 2.005 1.561 0.409
C4 0.715 1.846 -0.011
C5 -0.363 1.083 0.438
C6 -1.753 1.372 -0.042
S7 -2.084 0.664 -1.684
C8 -2.557 -0.962 -1.214
O9 -2.695 -1.345 -0.081
C10 -2.784 -1.884 -2.413
C11 -1.590 -2.688 -2.663
N12 -0.640 -3.315 -2.861
C13 -0.120 0.032 1.318
C14 1.177 -0.247 1.739
H15 4.351 0.219 0.910
H16 3.998 0.966 2.463
H17 3.715 -0.758 2.235
H18 2.831 2.160 0.046
H19 0.543 2.665 -0.698
H20 -1.922 2.441 -0.163
H21 -2.506 0.964 0.628
H22 -3.018 -1.308 -3.308
H23 -3.618 -2.541 -2.176
H24 -0.946 -0.576 1.663
H25 1.349 -1.070 2.421

C[S@@](=O)CC(=O)[C@@H](O)c1ccc(Cl)cc1

Relaxed:
Positions:
C1 -1.109 0.563 2.160
S2 -0.021 -0.723 2.776
O3 -0.201 -1.903 1.879
C4 1.566 0.047 2.343
C5 1.633 0.628 0.945
O6 1.666 1.827 0.789
C7 1.658 -0.337 -0.252
O8 1.885 -1.660 0.140
C9 0.409 -0.141 -1.100
C10 -0.492 -1.184 -1.298
C11 -1.642 -0.994 -2.058
C12 -1.885 0.247 -2.624
Cl13 -3.316 0.490 -3.568
C14 -0.994 1.299 -2.449
C15 0.150 1.099 -1.689
H16 -2.117 0.268 2.438
H17 -1.023 0.632 1.076
H18 -0.845 1.508 2.634
H19 1.729 0.848 3.062
H20 2.297 -0.749 2.480
H21 2.524 -0.031 -0.842
H22 1.127 -1.952 0.678
H23 -0.304 -2.153 -0.860
H24 -2.341 -1.802 -2.209
H25 -1.194 2.256 -2.907
H26 0.842 1.915 -1.546

50.9 kJ/mol higher:
Positions:
C1 -1.107 0.574 2.136
S2 0.004 -0.736 2.778
O3 -0.204 -1.905 1.897
C4 1.587 0.010 2.356
C5 1.620 0.621 0.970
O6 1.690 1.843 0.773
C7 1.658 -0.334 -0.236
O8 1.886 -1.652 0.141
C9 0.420 -0.142 -1.103
C10 -0.515 -1.203 -1.292
C11 -1.630 -1.003 -2.045
C12 -1.863 0.243 -2.644
Cl13 -3.304 0.478 -3.607
C14 -0.984 1.322 -2.473
C15 0.168 1.050 -1.707
H16 -2.117 0.266 2.419
H17 -0.986 0.626 1.063
H18 -0.826 1.480 2.642
H19 1.720 0.833 3.068
H20 2.275 -0.731 2.464
H21 2.497 -0.060 -0.859
H22 1.146 -1.962 0.655
H23 -0.304 -2.206 -0.859
H24 -2.346 -1.801 -2.176
H25 -1.156 2.228 -2.855
H26 0.841 1.935 -1.554